One bond to hydrogen stretched or pressed: calculated positions (Å) and forces (kJ/mol/Å, ±0.9); atoms in the order of the SMILES, hydrogens last

molecule	bond	relaxed length (Å)	length (Å)	force on H, away from its neighbour (kJ/mol/Å)	energy above the relaxed shape (kJ/mol)
C=CC/C=C\[C@H](O)N(C)C	C9–H21	1.097	1.427	-393.1	88.8

C=CC/C=C\[C@H](O)N(C)C

atom x y z Fx Fy Fz
C1 1.571 -2.454 -0.942 1.0 4.1 3.2
C2 1.185 -1.687 -1.960 -1.6 -2.2 -2.9
C3 1.016 -0.193 -1.917 2.8 -2.2 -0.3
C4 1.532 0.446 -0.666 -1.9 2.7 1.1
C5 0.852 1.187 0.211 0.7 0.7 1.6
C6 -0.613 1.520 0.164 8.5 7.1 -8.5
O7 -0.719 2.870 0.564 -3.2 -2.8 1.0
N8 -1.464 0.701 1.018 46.4 -25.9 56.9
C9 -0.960 0.571 2.379 222.8 -176.9 -28.0
C10 -1.720 -0.605 0.437 -7.4 -6.6 -2.7
H11 1.666 -3.523 -1.058 -0.3 -2.0 -0.3
H12 1.799 -2.035 0.029 -0.4 -0.9 -0.9
H13 0.963 -2.154 -2.913 0.2 0.8 0.5
H14 1.552 0.230 -2.773 0.2 0.1 -0.1
H15 -0.036 0.046 -2.082 -2.3 0.6 -0.2
H16 2.588 0.286 -0.473 -0.5 0.8 -0.3
H17 1.377 1.602 1.063 -0.9 -1.4 -2.5
H18 -1.001 1.391 -0.850 -0.9 0.7 0.6
H19 -1.659 3.030 0.694 0.7 2.1 -0.4
H20 -1.745 0.149 3.003 24.2 -24.6 -1.0
H21 0.183 -0.279 2.461 -316.6 232.4 -17.4
H22 -0.699 1.553 2.765 28.2 -13.8 -2.2
H23 -2.155 -0.490 -0.555 -2.0 2.0 -1.4
H24 -2.434 -1.135 1.064 1.1 -0.2 0.0
H25 -0.813 -1.220 0.352 1.1 5.6 4.2